Computed conformers (isolated molecules, atoms numbered as in the SMILES, hydrogens last, from a machine-learned potential, ±0.1 kcal/mol)

COc1cnnnc1[Si](C)(C)C

conformer  shape                                relative energy (kcal/mol)
1          C1-O2-C3-C4 0°; N7-C8-Si9-C10 119°   0.00
2          C1-O2-C3-C4 0°; N7-C8-Si9-C10 180°   0.85
3          C1-O2-C3-C4 1°; N7-C8-Si9-C10 -166°  0.86

C#CCC(O)(O)c1ccc(OC)cc1

conformer  shape                                                                                           relative energy (kcal/mol)
1          C2-C3-C4-O5 52°; C3-C4-O5-H18 -50°; C3-C4-O6-H19 179°; C3-C4-C7-C8 -102°; C9-C10-O11-C12 -1°    0.00
2          C2-C3-C4-O5 -177°; C3-C4-O5-H18 -175°; C3-C4-O6-H19 -54°; C3-C4-C7-C8 75°; C9-C10-O11-C12 180°  1.42
3          C2-C3-C4-O5 -58°; C3-C4-O5-H18 -53°; C3-C4-O6-H19 -176°; C3-C4-C7-C8 79°; C9-C10-O11-C12 -179°  1.43
4          C2-C3-C4-O5 62°; C3-C4-O5-H18 -49°; C3-C4-O6-H19 49°; C3-C4-C7-C8 86°; C9-C10-O11-C12 179°      1.45
5          C2-C3-C4-O5 -63°; C3-C4-O5-H18 174°; C3-C4-O6-H19 62°; C3-C4-C7-C8 94°; C9-C10-O11-C12 0°       1.94

N#CC[C@@](N)(C#N)c1cccs1

conformer  shape                                                 relative energy (kcal/mol)
1          C2-C3-C4-N5 -57°; C3-C4-N5-H15 62°; C3-C4-C8-C9 -97°  0.00
2          C2-C3-C4-N5 -57°; C3-C4-N5-H15 63°; C3-C4-C8-C9 89°   1.25
3          C2-C3-C4-N5 60°; C3-C4-N5-H15 63°; C3-C4-C8-C9 86°    2.03
4          C2-C3-C4-N5 61°; C3-C4-N5-H15 -179°; C3-C4-C8-C9 99°  2.49

19
N#CC[C@@](N)(C#N)c1cccs1 conformer 1, 0.00 kcal/mol
N 2.459 2.420 2.346
C 2.086 1.734 1.493
C 1.564 0.842 0.459
C 0.077 0.496 0.703
N -0.037 -0.092 2.027
C -0.725 1.736 0.545
N -1.352 2.702 0.436
C -0.377 -0.500 -0.331
C -1.038 -0.265 -1.505
C -1.222 -1.450 -2.268
C -0.694 -2.548 -1.654
S 0.019 -2.164 -0.146
H 1.678 1.307 -0.519
H 2.127 -0.089 0.475
H 0.253 0.567 2.740
H -0.996 -0.355 2.214
H -1.387 0.713 -1.800
H -1.731 -1.484 -3.218
H -0.704 -3.570 -1.995

19
N#CC[C@@](N)(C#N)c1cccs1 conformer 2, 1.25 kcal/mol
N -1.930 1.978 -3.094
C -1.271 1.219 -2.521
C -0.443 0.305 -1.737
C -0.725 0.441 -0.222
N -0.500 1.825 0.158
C -2.119 -0.004 0.037
N -3.212 -0.326 0.236
C 0.239 -0.442 0.534
C 1.483 -0.087 0.979
C 2.177 -1.178 1.569
C 1.447 -2.331 1.548
S -0.088 -2.103 0.829
H -0.624 -0.720 -2.057
H 0.606 0.546 -1.896
H -1.151 2.432 -0.325
H -0.647 1.940 1.153
H 1.874 0.914 0.883
H 3.166 -1.108 1.993
H 1.719 -3.300 1.933

19
N#CC[C@@](N)(C#N)c1cccs1 conformer 3, 2.03 kcal/mol
N 1.082 -2.752 -1.202
C 1.410 -1.676 -0.936
C 1.831 -0.314 -0.620
C 0.929 0.326 0.464
N 1.019 -0.482 1.668
C 1.449 1.703 0.669
N 1.899 2.753 0.855
C -0.510 0.379 0.017
C -1.433 -0.621 0.153
C -2.676 -0.292 -0.452
C -2.661 0.942 -1.036
S -1.149 1.719 -0.850
H 2.863 -0.332 -0.267
H 1.797 0.291 -1.524
H 1.963 -0.479 2.034
H 0.403 -0.116 2.382
H -1.218 -1.553 0.652
H -3.537 -0.941 -0.453
H -3.461 1.444 -1.553

19
N#CC[C@@](N)(C#N)c1cccs1 conformer 4, 2.49 kcal/mol
N 0.748 1.602 2.622
C 0.417 1.799 1.533
C -0.062 1.994 0.166
C -0.827 0.732 -0.312
N -1.962 0.543 0.576
C -1.353 1.047 -1.657
N -1.736 1.305 -2.716
C 0.114 -0.454 -0.404
C 0.273 -1.447 0.522
C 1.313 -2.355 0.179
C 1.920 -2.027 -0.998
S 1.233 -0.626 -1.700
H -0.738 2.847 0.143
H 0.783 2.187 -0.491
H -2.479 -0.287 0.313
H -1.635 0.417 1.527
H -0.319 -1.526 1.421
H 1.591 -3.208 0.776
H 2.720 -2.542 -1.501

C/N=C(/CCC(=O)O)c1ccc(C(F)(F)F)cc1

conformer  shape                                                                                                                    relative energy (kcal/mol)
1          N2-C3-C4-C5 -26°; C3-C4-C5-C6 -66°; C4-C5-C6-O7 -11°; C5-C6-O8-H26 179°; N2-C3-C9-C10 -64°                               0.00
2          N2-C3-C4-C5 18°; C3-C4-C5-C6 65°; C4-C5-C6-O7 17°; C5-C6-O8-H26 -179°; N2-C3-C9-C10 66°                                  0.05
3          N2-C3-C4-C5 15°; C3-C4-C5-C6 65°; C4-C5-C6-O7 19°; C5-C6-O8-H26 -178°; N2-C3-C9-C10 67°                                  0.09
4          N2-C3-C4-C5 -11°; C3-C4-C5-C6 79°; C4-C5-C6-O7 110°; C5-C6-O8-H26 5°; N2-C3-C9-C10 -68°; hydrogen bond O8-H···N2 1.79 Å  1.07